# Calculated conformers (isolated molecules, atoms numbered as in the SMILES, hydrogens last, ±0.1 kcal/mol)

## CC(C)c1ccnc(N)c1

conformer  shape                                energy above the lowest (kcal/mol)
1          C1-C2-C4-C5 -63°; N7-C8-N9-H20 154°  0.00
2          C1-C2-C4-C5 122°; N7-C8-N9-H20 -18°  0.22

## CC[C@@H](Br)CS(C)(=O)=O

conformer  shape                                                 energy above the lowest (kcal/mol)
1          C1-C2-C3-Br4 -68°; C2-C3-C5-S6 64°; C3-C5-S6-C7 165°  0.00
2          C1-C2-C3-Br4 66°; C2-C3-C5-S6 73°; C3-C5-S6-C7 168°   0.12
3          C1-C2-C3-Br4 -67°; C2-C3-C5-S6 154°; C3-C5-S6-C7 80°  0.31
4          C1-C2-C3-Br4 168°; C2-C3-C5-S6 156°; C3-C5-S6-C7 79°  0.53
5          C1-C2-C3-Br4 -69°; C2-C3-C5-S6 67°; C3-C5-S6-C7 64°   1.17

## CO/C(CC1CCC1)=N\CC(=O)O

conformer  shape                                                                                                                             energy above the lowest (kcal/mol)
1          C1-O2-C3-C4 -1°; O2-C3-C4-C5 -177°; C3-C4-C5-C6 175°; C3-N9-C10-C11 180°; N9-C10-C11-O12 -180°; hydrogen bond O13-H···N9 1.88 Å   0.00
2          C1-O2-C3-C4 18°; O2-C3-C4-C5 79°; C3-C4-C5-C6 169°; C3-N9-C10-C11 179°; N9-C10-C11-O12 -180°; hydrogen bond O13-H···N9 1.89 Å     0.63
3          C1-O2-C3-C4 15°; O2-C3-C4-C5 81°; C3-C4-C5-C6 173°; C3-N9-C10-C11 -177°; N9-C10-C11-O12 179°; hydrogen bond O13-H···N9 1.90 Å     0.64
4          C1-O2-C3-C4 12°; O2-C3-C4-C5 87°; C3-C4-C5-C6 64°; C3-N9-C10-C11 175°; N9-C10-C11-O12 -179°; hydrogen bond O13-H···N9 1.90 Å      1.03
5          C1-O2-C3-C4 -19°; O2-C3-C4-C5 -77°; C3-C4-C5-C6 -170°; C3-N9-C10-C11 -176°; N9-C10-C11-O12 179°; hydrogen bond O13-H···N9 1.90 Å  1.26

## O=CN(CB(O)O)Cc1ccc([N+](=O)[O-])cc1

conformer  shape                                                                                                                    energy above the lowest (kcal/mol)
1          O1-C2-N3-C4 -4°; C2-N3-C4-B5 69°; N3-C4-B5-O6 126°; C4-B5-O6-H21 177°; C4-B5-O7-H22 -1°; hydrogen bond O7-H···O1 1.84 Å  0.00
2          O1-C2-N3-C4 172°; C2-N3-C4-B5 125°; N3-C4-B5-O6 169°; C4-B5-O6-H21 -2°; C4-B5-O7-H22 -178°                               4.11
3          O1-C2-N3-C4 169°; C2-N3-C4-B5 128°; N3-C4-B5-O6 158°; C4-B5-O6-H21 -3°; C4-B5-O7-H22 0°                                  5.16
4          O1-C2-N3-C4 -4°; C2-N3-C4-B5 118°; N3-C4-B5-O6 158°; C4-B5-O6-H21 -2°; C4-B5-O7-H22 -3°                                  5.70